**Calculated vibrations (isolated molecules, harmonic)**

**C=C(/C=C\CCO)c1ccco1, C10H12O2**

Frequencies (harmonic, cm-1): 36, 61, 84, 101, 148, 180, 227, 252, 327, 369, 410, 453, 473, 500, 602, 607, 657, 747, 757, 771, 793, 826, 858, 880, 892, 900, 934, 944, 964, 1006, 1020, 1033, 1088, 1109, 1118, 1129, 1200, 1202, 1235, 1253, 1283, 1329, 1351, 1388, 1420, 1426, 1440, 1463, 1487, 1519, 1533, 1606, 1668, 1696, 3008, 3036, 3107, 3116, 3132, 3154, 3162, 3260, 3261, 3270, 3292, 3808
Zero-point energy: 124.9 kcal/mol
Entropy at 298.15 K (vibrations below 60 cm^-1 counted as 60): 445.8 J/(mol K)
Rotational constants (GHz): 2.705, 0.427, 0.390

**C=C(/C=C/CCO)c1ccncc1, C11H13NO**

Frequencies (harmonic, cm-1): 31, 42, 73, 83, 151, 165, 185, 232, 300, 327, 350, 381, 388, 445, 510, 534, 604, 632, 680, 716, 758, 767, 844, 848, 883, 892, 919, 928, 966, 983, 1002, 1005, 1008, 1033, 1090, 1092, 1103, 1126, 1157, 1207, 1225, 1241, 1250, 1312, 1332, 1348, 1358, 1375, 1382, 1428, 1438, 1448, 1482, 1520, 1531, 1594, 1639, 1655, 1696, 3008, 3038, 3094, 3109, 3141, 3149, 3151, 3172, 3174, 3198, 3200, 3244, 3806
Zero-point energy: 136.1 kcal/mol
Entropy at 298.15 K (vibrations below 60 cm^-1 counted as 60): 465.3 J/(mol K)
Rotational constants (GHz): 1.354, 0.409, 0.372

**C=C(/C=C\CCl)OC(C)=O, C7H9ClO2**

Frequencies (harmonic, cm-1): 29, 56, 64, 78, 94, 154, 207, 223, 327, 397, 415, 453, 546, 602, 631, 651, 724, 758, 810, 880, 911, 922, 942, 983, 995, 1044, 1064, 1072, 1190, 1226, 1264, 1270, 1292, 1409, 1416, 1447, 1480, 1488, 1498, 1692, 1710, 1812, 3067, 3107, 3143, 3158, 3168, 3174, 3184, 3188, 3270
Zero-point energy: 92.5 kcal/mol
Entropy at 298.15 K (vibrations below 60 cm^-1 counted as 60): 446.2 J/(mol K)
Rotational constants (GHz): 2.653, 0.539, 0.514

**C=C(/C=C/CCl)c1ccc(Cl)cc1, C11H10Cl2**

Frequencies (harmonic, cm-1): 33, 47, 57, 83, 153, 166, 190, 250, 285, 310, 325, 388, 417, 451, 487, 593, 612, 616, 653, 700, 737, 749, 782, 846, 855, 863, 914, 921, 970, 988, 994, 1004, 1035, 1106, 1117, 1121, 1141, 1188, 1197, 1278, 1294, 1321, 1324, 1332, 1369, 1425, 1447, 1492, 1531, 1609, 1640, 1653, 1697, 3090, 3143, 3149, 3153, 3181, 3190, 3190, 3212, 3214, 3243
Zero-point energy: 110.8 kcal/mol
Entropy at 298.15 K (vibrations below 60 cm^-1 counted as 60): 474.1 J/(mol K)
Rotational constants (GHz): 0.941, 0.273, 0.222

**C=C(/C=C/CF)C(N)=O, C6H8FNO**

Frequencies (harmonic, cm-1): 57, 64, 138, 160, 202, 210, 304, 320, 355, 424, 508, 580, 622, 650, 702, 785, 809, 832, 936, 939, 999, 1012, 1046, 1101, 1127, 1255, 1274, 1287, 1336, 1411, 1425, 1451, 1506, 1620, 1641, 1708, 1757, 3043, 3085, 3152, 3173, 3194, 3246, 3602, 3742
Zero-point energy: 84.0 kcal/mol
Entropy at 298.15 K (vibrations below 60 cm^-1 counted as 60): 404.7 J/(mol K)
Rotational constants (GHz): 3.330, 0.826, 0.694

**C=C(/C=C\CF)C(N)=O, C6H8FNO**

Frequencies (harmonic, cm-1): 34, 60, 110, 154, 198, 290, 340, 359, 374, 446, 511, 551, 585, 660, 685, 796, 811, 828, 938, 978, 1000, 1017, 1054, 1103, 1104, 1218, 1244, 1279, 1363, 1384, 1429, 1461, 1514, 1626, 1669, 1695, 1766, 3055, 3118, 3149, 3154, 3177, 3256, 3595, 3729
Zero-point energy: 84.2 kcal/mol
Entropy at 298.15 K (vibrations below 60 cm^-1 counted as 60): 403.2 J/(mol K)
Rotational constants (GHz): 3.116, 0.823, 0.751